**Bond dissociation enthalpies of C#CC1CCC(N)CC1CO, computed (isolated molecules, 298.15 K, ±0.02 eV)**

bond,radicals formed,bond dissociation enthalpy (eV)
C-H,[C]#CC1CCC(N)CC1CO + [H],5.773
C-C,[C]#C + NC1CC[CH]C(CO)C1,5.382
O-H,C#CC1CCC(N)CC1C[O] + [H],4.550
N-H,C#CC1CCC([NH])CC1CO + [H],4.371
C-H,C#CC1[CH]CC(N)CC1CO + [H],4.336
C-H,C#CC1C[CH]C(N)CC1CO + [H],4.331
C-H,C#CC1CCC(N)[CH]C1CO + [H],4.301
C-H,C#CC1CCC(N)C[C]1CO + [H],4.194
C-O,C#CC1CCC(N)CC1[CH2] + [OH],4.108
C-H,C#CC1CCC(N)CC1[CH]O + [H],4.084
C-H,C#CC1CC[C](N)CC1CO + [H],3.953
C-C,C#CC1[CH]CC(N)CC1 + [CH2]O,3.783
C-N,C#CC1CC[CH]CC1CO + [NH2],3.767
C-H,C#C[C]1CCC(N)CC1CO + [H],3.759